Calculated effects of one substituent (gas phase, 298.15 K, ±0.03 eV)

Bond dissociation enthalpy:

substituent: molecule, product, bond dissociation enthalpy (eV)
- trimethylsilyl: C[Si](C)(C)CC(=O)CC(O)CO, C[Si](C)(C)CC(=O)CC([O])CO + [H], 4.765
- isopropenyl: C=C(C)CC(=O)CC(O)CO, C=C(C)CC(=O)CC([O])CO + [H], 4.660
- 4-nitrophenyl: O=C(Cc1ccc([N+](=O)[O-])cc1)CC(O)CO, [O]C(CO)CC(=O)Cc1ccc([N+](=O)[O-])cc1 + [H], 4.728
- nitro: O=C(CC(O)CO)C[N+](=O)[O-], [O]C(CO)CC(=O)C[N+](=O)[O-] + [H], 4.719
- acetoxy: CC(=O)OCC(=O)CC(O)CO, CC(=O)OCC(=O)CC([O])CO + [H], 4.731
- H: CC(=O)CC(O)CO, CC(=O)CC([O])CO + [H], 4.704

- hydroxymethyl: O=C(O)CC(=O)c1cccc(CO)c1, O=[C]CC(=O)O + OCc1c[c]ccc1, 4.309
- carboxy: O=C(O)CC(=O)c1cccc(C(=O)O)c1, O=[C]CC(=O)O + O=C(O)c1c[c]ccc1, 4.290
- vinyl: C=Cc1cccc(C(=O)CC(=O)O)c1, C=Cc1c[c]ccc1 + O=[C]CC(=O)O, 4.312
- acetoxy: CC(=O)Oc1cccc(C(=O)CC(=O)O)c1, CC(=O)Oc1c[c]ccc1 + O=[C]CC(=O)O, 4.313
- fluoro: O=C(O)CC(=O)c1cccc(F)c1, O=[C]CC(=O)O + Fc1c[c]ccc1, 4.274
- acetamido: CC(=O)Nc1cccc(C(=O)CC(=O)O)c1, CC(=O)Nc1c[c]ccc1 + O=[C]CC(=O)O, 4.332
- amino: Nc1cccc(C(=O)CC(=O)O)c1, Nc1c[c]ccc1 + O=[C]CC(=O)O, 4.342
- methylsulfonyl: CS(=O)(=O)c1cccc(C(=O)CC(=O)O)c1, CS(=O)(=O)c1c[c]ccc1 + O=[C]CC(=O)O, 4.291
- formyl: O=Cc1cccc(C(=O)CC(=O)O)c1, O=Cc1c[c]ccc1 + O=[C]CC(=O)O, 4.271
- aminomethyl: NCc1cccc(C(=O)CC(=O)O)c1, NCc1c[c]ccc1 + O=[C]CC(=O)O, 4.344
- carbamoyl: NC(=O)c1cccc(C(=O)CC(=O)O)c1, NC(=O)c1c[c]ccc1 + O=[C]CC(=O)O, 4.304
- nitro: O=C(O)CC(=O)c1cccc([N+](=O)[O-])c1, O=[C]CC(=O)O + O=[N+]([O-])c1c[c]ccc1, 4.273
- H: O=C(O)CC(=O)c1ccccc1, O=[C]CC(=O)O + [c]1ccccc1, 4.311
- ethynyl: C#Cc1cccc(C(=O)CC(=O)O)c1, C#Cc1c[c]ccc1 + O=[C]CC(=O)O, 4.294
- cyano: N#Cc1cccc(C(=O)CC(=O)O)c1, N#Cc1c[c]ccc1 + O=[C]CC(=O)O, 4.255
- trifluoromethyl: O=C(O)CC(=O)c1cccc(C(F)(F)F)c1, O=[C]CC(=O)O + FC(F)(F)c1c[c]ccc1, 4.264
- methoxycarbonyl: COC(=O)c1cccc(C(=O)CC(=O)O)c1, COC(=O)c1c[c]ccc1 + O=[C]CC(=O)O, 4.304
- ethyl: CCc1cccc(C(=O)CC(=O)O)c1, CCc1c[c]ccc1 + O=[C]CC(=O)O, 4.328
- phenyl: O=C(O)CC(=O)c1cccc(-c2ccccc2)c1, O=[C]CC(=O)O + [c]1cccc(-c2ccccc2)c1, 4.318
- chloro: O=C(O)CC(=O)c1cccc(Cl)c1, O=[C]CC(=O)O + Clc1c[c]ccc1, 4.270
- methyl: Cc1cccc(C(=O)CC(=O)O)c1, Cc1c[c]ccc1 + O=[C]CC(=O)O, 4.324
- methoxy: COc1cccc(C(=O)CC(=O)O)c1, COc1c[c]ccc1 + O=[C]CC(=O)O, 4.340
- cyclopropyl: O=C(O)CC(=O)c1cccc(C2CC2)c1, O=[C]CC(=O)O + [c]1cccc(C2CC2)c1, 4.292
- acetyl: CC(=O)c1cccc(C(=O)CC(=O)O)c1, CC(=O)c1c[c]ccc1 + O=[C]CC(=O)O, 4.283
- methylthio: CSc1cccc(C(=O)CC(=O)O)c1, CSc1c[c]ccc1 + O=[C]CC(=O)O, 4.324
- hydroxy: O=C(O)CC(=O)c1cccc(O)c1, O=[C]CC(=O)O + Oc1c[c]ccc1, 4.328
- dimethylamino: CN(C)c1cccc(C(=O)CC(=O)O)c1, CN(C)c1c[c]ccc1 + O=[C]CC(=O)O, 4.358
- tert-butyl: CC(C)(C)c1cccc(C(=O)CC(=O)O)c1, CC(C)(C)c1c[c]ccc1 + O=[C]CC(=O)O, 4.337
- isopropyl: CC(C)c1cccc(C(=O)CC(=O)O)c1, CC(C)c1c[c]ccc1 + O=[C]CC(=O)O, 4.330
- bromo: O=C(O)CC(=O)c1cccc(Br)c1, O=[C]CC(=O)O + Brc1c[c]ccc1, 4.266
- mercapto: O=C(O)CC(=O)c1cccc(S)c1, O=[C]CC(=O)O + Sc1c[c]ccc1, 4.297

Hydrolysis of the C(=O)-O bond with O:

substituent: molecule, product, reaction enthalpy (eV)
- cyclopropyl: NC(C(=O)OC[N+](=O)[O-])C1CC1, NC(C(=O)O)C1CC1 + O=[N+]([O-])CO, 0.010
- acetamido: CC(=O)NC(N)C(=O)OC[N+](=O)[O-], CC(=O)NC(N)C(=O)O + O=[N+]([O-])CO, -0.142
- phenyl: NC(C(=O)OC[N+](=O)[O-])c1ccccc1, NC(C(=O)O)c1ccccc1 + O=[N+]([O-])CO, 0.009
- methylsulfonyl: CS(=O)(=O)C(N)C(=O)OC[N+](=O)[O-], CS(=O)(=O)C(N)C(=O)O + O=[N+]([O-])CO, -0.025
- formyl: NC(C=O)C(=O)OC[N+](=O)[O-], NC(C=O)C(=O)O + O=[N+]([O-])CO, -0.105
- trifluoromethyl: NC(C(=O)OC[N+](=O)[O-])C(F)(F)F, NC(C(=O)O)C(F)(F)F + O=[N+]([O-])CO, -0.041
- nitro: NC(C(=O)OC[N+](=O)[O-])[N+](=O)[O-], NC(C(=O)O)[N+](=O)[O-] + O=[N+]([O-])CO, -0.045
- cyano: N#CC(N)C(=O)OC[N+](=O)[O-], N#CC(N)C(=O)O + O=[N+]([O-])CO, -0.035
- acetyl: CC(=O)C(N)C(=O)OC[N+](=O)[O-], CC(=O)C(N)C(=O)O + O=[N+]([O-])CO, -0.124
- dimethylamino: CN(C)C(N)C(=O)OC[N+](=O)[O-], CN(C)C(N)C(=O)O + O=[N+]([O-])CO, -0.032
- bromo: NC(Br)C(=O)OC[N+](=O)[O-], NC(Br)C(=O)O + O=[N+]([O-])CO, -0.024
- amino: NC(N)C(=O)OC[N+](=O)[O-], NC(N)C(=O)O + O=[N+]([O-])CO, -0.029
- hydroxy: NC(O)C(=O)OC[N+](=O)[O-], NC(O)C(=O)O + O=[N+]([O-])CO, -0.093
- carboxy: NC(C(=O)O)C(=O)OC[N+](=O)[O-], NC(C(=O)O)C(=O)O + O=[N+]([O-])CO, -0.133
- hydroxymethyl: NC(CO)C(=O)OC[N+](=O)[O-], NC(CO)C(=O)O + O=[N+]([O-])CO, -0.012
- benzyl: NC(Cc1ccccc1)C(=O)OC[N+](=O)[O-], NC(Cc1ccccc1)C(=O)O + O=[N+]([O-])CO, -0.020
- vinyl: C=CC(N)C(=O)OC[N+](=O)[O-], C=CC(N)C(=O)O + O=[N+]([O-])CO, 0.009
- chloro: NC(Cl)C(=O)OC[N+](=O)[O-], NC(Cl)C(=O)O + O=[N+]([O-])CO, -0.030
- mercapto: NC(S)C(=O)OC[N+](=O)[O-], NC(S)C(=O)O + O=[N+]([O-])CO, -0.028
- methyl: CC(N)C(=O)OC[N+](=O)[O-], CC(N)C(=O)O + O=[N+]([O-])CO, 0.022
- tert-butyl: CC(C)(C)C(N)C(=O)OC[N+](=O)[O-], CC(C)(C)C(N)C(=O)O + O=[N+]([O-])CO, 0.023
- H: NCC(=O)OC[N+](=O)[O-], NCC(=O)O + O=[N+]([O-])CO, 0.003
- ethynyl: C#CC(N)C(=O)OC[N+](=O)[O-], C#CC(N)C(=O)O + O=[N+]([O-])CO, -0.006
- aminomethyl: NCC(N)C(=O)OC[N+](=O)[O-], NCC(N)C(=O)O + O=[N+]([O-])CO, -0.087
- fluoro: NC(F)C(=O)OC[N+](=O)[O-], NC(F)C(=O)O + O=[N+]([O-])CO, -0.034
- methylthio: CSC(N)C(=O)OC[N+](=O)[O-], CSC(N)C(=O)O + O=[N+]([O-])CO, -0.054
- carbamoyl: NC(=O)C(N)C(=O)OC[N+](=O)[O-], NC(=O)C(N)C(=O)O + O=[N+]([O-])CO, -0.167
- ethyl: CCC(N)C(=O)OC[N+](=O)[O-], CCC(N)C(=O)O + O=[N+]([O-])CO, 0.025
- isopropyl: CC(C)C(N)C(=O)OC[N+](=O)[O-], CC(C)C(N)C(=O)O + O=[N+]([O-])CO, 0.039
- methoxy: COC(N)C(=O)OC[N+](=O)[O-], COC(N)C(=O)O + O=[N+]([O-])CO, 0.009